**(AgCl)5 clusters (machine-learned potential, ±0.5 kcal/mol), computed**

isomer  shape      neighbours per atom  relative energy (kcal/mol)
A       flattened  2.0                  0
B       flat       2.0                  3
C       compact    2.2                  8
D       flat       2.0                  9
E       compact    2.8                  9
F       compact    2.6                  10

Isomer A (Å):
10
Ag5Cl5
Cl     -1.080     -0.643      3.388
Cl     -1.611     -0.852     -2.621
Cl      1.500      2.818      1.569
Ag      0.390      0.367     -2.733
Cl      1.042     -3.423      0.270
Ag      0.003     -2.026      1.842
Ag     -0.294     -2.157     -1.184
Ag      0.223      1.045      2.410
Cl      2.405      1.551     -2.850
Ag      1.907      2.123     -0.630

Neighbours:
Ag: 5 with 2 Cl
Cl: 5 with 2 Ag

Isomer B (Å):
Ag (3.11, -0.07, -0.04); Cl (3.26, 2.26, 0.02); Ag (1.02, 2.94, 0.04); Cl (-1.15, 3.82, 0.06); Ag (-2.47, 1.89, 0.01); Cl (-3.96, 0.09, -0.04); Ag (-2.54, -1.77, 0.00); Cl (-1.29, -3.75, 0.05); Ag (0.91, -2.99, -0.03); Cl (3.18, -2.41, -0.11)

Neighbours:
Ag: 5 with 2 Cl
Cl: 5 with 2 Ag

Isomer C (Å):
10
Ag5Cl5
Ag     -0.808      0.801     -0.329
Cl     -2.848      2.118     -0.150
Ag      0.711      3.050     -3.753
Cl      1.127      4.575      0.473
Cl      2.898      3.021     -2.987
Ag     -0.949      3.590      0.237
Ag     -2.110      2.609     -2.384
Cl     -1.500      3.085     -4.581
Cl      1.358      0.007     -0.454
Ag      1.728      2.483     -0.832

Neighbours:
Ag: 4 with 2 Cl, 1 with 3 Cl
Cl: 4 with 2 Ag, 1 with 3 Ag